Bond dissociation enthalpy by substituent, computed (isolated molecules, 298.15 K, ±0.6 kcal/mol)

substituent: molecule; product; bond dissociation enthalpy (kcal/mol)
mercapto: CS(=O)(=O)C(S)c1ccccc1; CS(=O)(=O)[CH]S + [c]1ccccc1; 94.7
acetamido: CC(=O)NC(c1ccccc1)S(C)(=O)=O; CC(=O)N[CH]S(C)(=O)=O + [c]1ccccc1; 95.3
2-hydroxyethyl: CS(=O)(=O)C(CCO)c1ccccc1; CS(=O)(=O)[CH]CCO + [c]1ccccc1; 102.1
trimethylsilyl: C[Si](C)(C)C(c1ccccc1)S(C)(=O)=O; C[Si](C)(C)[CH]S(C)(=O)=O + [c]1ccccc1; 102.9
benzyl: CS(=O)(=O)C(Cc1ccccc1)c1ccccc1; CS(=O)(=O)[CH]Cc1ccccc1 + [c]1ccccc1; 103.9
carboxymethyl: CS(=O)(=O)C(CC(=O)O)c1ccccc1; CS(=O)(=O)[CH]CC(=O)O + [c]1ccccc1; 104.2
H: CS(=O)(=O)Cc1ccccc1; [CH2]S(C)(=O)=O + [c]1ccccc1; 106.7

isopropenyl: C=C(C)CC(C)OC(=O)Cc1ccc(Cl)cc1; [CH2]C(=C)C + C[CH]OC(=O)Cc1ccc(Cl)cc1; 78.2
dimethylamino: CC(CN(C)C)OC(=O)Cc1ccc(Cl)cc1; C[CH]OC(=O)Cc1ccc(Cl)cc1 + [CH2]N(C)C; 82.9
acetamido: CC(=O)NCC(C)OC(=O)Cc1ccc(Cl)cc1; [CH2]NC(C)=O + C[CH]OC(=O)Cc1ccc(Cl)cc1; 86.4
bromo: CC(CBr)OC(=O)Cc1ccc(Cl)cc1; C[CH]OC(=O)Cc1ccc(Cl)cc1 + [CH2]Br; 89.4
H: CC(C)OC(=O)Cc1ccc(Cl)cc1; [CH3] + C[CH]OC(=O)Cc1ccc(Cl)cc1; 90.2
trifluoromethyl: CC(CC(F)(F)F)OC(=O)Cc1ccc(Cl)cc1; C[CH]OC(=O)Cc1ccc(Cl)cc1 + [CH2]C(F)(F)F; 91.1

H: CCC(C)ON=O; [CH2]C(CC)ON=O + [H]; 102.8
ethyl: CCCCC(C)ON=O; [CH2]C(CCCC)ON=O + [H]; 102.8
amino: CC(CCN)ON=O; [CH2]C(CCN)ON=O + [H]; 102.9
aminomethyl: CC(CCCN)ON=O; [CH2]C(CCCN)ON=O + [H]; 102.9
vinyl: C=CCCC(C)ON=O; [CH2]C(CCC=C)ON=O + [H]; 103.0
ethynyl: C#CCCC(C)ON=O; C#CCCC([CH2])ON=O + [H]; 103.0
hydroxymethyl: CC(CCCO)ON=O; [CH2]C(CCCO)ON=O + [H]; 103.2
carbamoyl: CC(CCC(N)=O)ON=O; [CH2]C(CCC(N)=O)ON=O + [H]; 103.3